Geometry (calculated, isolated molecules, Å, at the energy minimum)

**CC(=O)c1cc(/N=C/n2cncn2)ccc1C=O, C12H10N4O2**

28
C12H10N4O2
N -1.291 -3.397 4.344
C 2.095 0.286 -1.479
H -1.578 0.623 -0.377
C 0.280 -0.354 -0.035
C 1.285 1.219 -2.122
C -0.056 1.357 -1.718
H -2.913 2.943 -2.882
C -0.944 2.404 -2.316
N -0.286 -1.124 1.000
H 2.241 -1.233 0.030
H 0.174 -3.356 5.921
C 1.607 -0.495 -0.441
H 1.383 -0.869 2.260
C 1.886 1.951 -3.276
C -2.437 2.206 -2.243
O 3.086 2.038 -3.417
C -0.549 0.548 -0.698
C 0.406 -1.295 2.046
O -0.469 3.399 -2.825
H 1.198 2.373 -4.015
H -2.780 2.357 -1.219
C -1.233 -2.789 3.185
C -0.114 -3.029 4.938
N 0.654 -2.240 4.222
H -2.721 1.199 -2.543
H 3.114 0.175 -1.821
H -1.963 -2.810 2.396
N -0.077 -2.086 3.085

Rotational constants (GHz): 1.010, 0.170, 0.149

**CC(=O)c1cc(/N=C\n2cncn2)ccc1C=O, C12H10N4O2**

28
C12H10N4O2
O 3.492 0.783 -0.665
C -2.559 -0.532 1.532
H -1.942 -1.840 -1.429
N -2.585 2.763 0.126
C 1.526 -0.483 -0.346
C 3.272 -0.121 1.520
C -0.976 -1.454 -1.136
C 0.523 -0.701 0.597
H 3.361 -0.642 -2.455
H 2.663 0.471 2.205
C -3.585 2.687 1.056
H 0.695 -0.495 1.644
N -1.720 -1.405 1.175
C -2.055 1.567 0.167
H -1.230 1.217 -0.426
C 0.027 -1.257 -2.071
O 2.015 -0.679 -3.945
N -2.703 0.793 1.086
C 2.827 0.115 0.099
N -3.700 1.529 1.661
H 4.306 0.195 1.615
C -0.732 -1.161 0.206
H -4.237 3.511 1.285
H 3.165 -1.167 1.800
C 2.314 -0.675 -2.771
H -3.303 -0.760 2.284
H -0.138 -1.488 -3.114
C 1.280 -0.769 -1.699

Rotational constants (GHz): 0.693, 0.250, 0.235

**CC(=O)c1cc(NC(=O)[C@@H]2CC[C@@H](CN)S2)ccc1P(C)C, C16H23N2O2PS**

45
C16H23N2O2PS
H 1.453 4.299 1.718
H -4.478 -3.410 -0.856
N 2.653 3.944 4.866
H -0.053 -5.325 -4.753
H 2.993 2.992 4.807
H 1.291 -1.159 -3.528
C -0.021 -0.477 -0.497
O -1.324 -0.246 2.118
H 0.109 1.035 3.753
C 0.601 -1.232 -2.702
H -0.816 -5.235 -3.160
C -0.357 0.421 1.796
C 0.091 3.853 3.334
H 3.501 4.491 2.971
H -0.901 2.969 1.637
H -3.951 -1.722 -0.621
C 2.560 4.519 3.531
H 3.312 4.465 5.427
C 0.593 -2.559 -5.365
S 1.874 2.056 2.464
C -1.354 -2.129 -1.660
C -1.126 -1.321 -0.543
H -0.377 4.827 3.185
C 0.838 -0.436 -1.593
C 0.169 1.476 2.760
H -3.269 -2.998 0.375
P -0.818 -3.084 -4.302
N 0.276 0.351 0.595
H 0.849 -4.641 -3.388
H 1.086 0.949 0.507
O -2.673 -3.903 -2.466
H 1.698 0.222 -1.578
H 0.192 3.680 4.405
H 2.278 5.569 3.632
H 0.527 -3.157 -6.274
H 1.574 -2.728 -4.917
C -0.139 -4.732 -3.843
C -0.484 -2.114 -2.772
C 1.479 3.835 2.704
H -1.793 -1.344 0.301
C -3.637 -2.765 -0.624
C -0.706 2.734 2.687
C -2.558 -3.007 -1.651
H -1.661 2.550 3.175
H 0.499 -1.513 -5.653

Rotational constants (GHz): 0.599, 0.089, 0.080

**CC(=O)c1cc(NC(=O)[C@@H]2CC[C@H](CN)S2)ccc1P(C)C, C16H23N2O2PS**

45
C16H23N2O2PS
H 2.180 0.649 -0.746
C 1.559 0.586 0.130
H -0.643 3.750 3.050
H 0.248 0.743 5.313
S -0.674 -3.696 -2.412
H -3.378 -3.888 -1.374
C 0.376 -2.372 -3.073
C -0.032 0.384 2.383
C 0.008 1.765 5.022
C -3.244 -2.873 -1.747
C 0.951 1.381 2.368
H 1.244 -2.821 -3.550
O 2.893 3.403 1.869
H -1.836 -0.806 -2.655
H -3.031 -1.074 -0.778
H -2.637 -1.194 -4.178
H 0.294 4.587 4.302
H 4.320 1.263 0.067
C 0.364 3.969 3.407
H -1.016 1.808 4.648
H -0.662 0.260 3.251
N -2.770 -2.042 -0.639
H 0.069 2.384 5.918
C 2.852 2.454 1.107
C 0.936 -1.363 -2.069
C 1.754 1.452 1.209
H -0.563 -2.270 -5.003
C -2.254 -2.907 -2.907
O 1.892 -0.681 -2.405
H -3.211 -2.333 0.222
N 0.285 -1.265 -0.883
H 4.701 2.999 0.232
H 0.917 4.513 2.649
P 1.267 2.427 3.850
H -4.213 -2.546 -2.138
H -1.008 -1.230 1.361
H -2.683 -3.524 -3.698
H -0.517 -1.877 -0.754
C -1.884 -1.534 -3.466
C -0.236 -0.473 1.312
C 3.914 2.273 0.052
H -0.075 -0.692 -4.370
C 0.553 -0.375 0.166
H 3.493 2.441 -0.940
C -0.506 -1.656 -4.104

Rotational constants (GHz): 0.468, 0.118, 0.101

**CC(=O)c1cc(NC(=O)c2ccncn2)ccc1N, C13H12N4O2**

31
C13H12N4O2
H -0.726 1.923 3.715
C -3.800 -0.030 -1.005
N -3.226 1.830 2.963
C -0.871 1.461 2.747
H -4.120 1.883 2.502
N 5.277 -1.717 -2.050
C 0.212 0.970 2.057
H 2.168 -1.806 -3.357
C -1.225 0.261 0.273
H 1.202 1.057 2.485
C -2.176 1.370 2.226
H 4.585 -2.389 -3.867
C 2.711 -1.058 -1.423
O 0.378 -0.898 -1.839
N 1.200 -0.120 0.160
H 2.084 -0.035 0.642
C 0.047 0.359 0.806
H 5.697 -0.979 -0.175
C -3.676 0.657 0.333
H -1.344 -0.203 -0.690
N 3.677 -0.821 -0.531
C 4.295 -1.942 -2.926
H -3.198 0.474 -1.760
H -3.451 -1.061 -0.943
C -2.343 0.762 0.961
H -4.844 -0.013 -1.297
C 4.911 -1.166 -0.894
C 1.296 -0.685 -1.061
H -3.031 2.431 3.740
O -4.681 1.115 0.866
C 2.971 -1.628 -2.659

Rotational constants (GHz): 1.037, 0.164, 0.142

**CC(=O)c1cc(NN)c(/N=N/[C@@]23CCCCN[C@@H]2CCCC3)[nH]1, C16H26N6O**

49
C16H26N6O
C 1.290 -0.171 -1.127
H -0.527 0.149 -4.103
C -0.796 -0.793 1.673
H -3.890 -1.357 2.677
C -2.034 -1.071 5.044
C 0.901 -0.309 -2.606
C 0.118 2.483 -2.179
H 2.918 1.711 -2.519
N -4.001 -0.827 -0.071
H -4.103 0.152 -0.318
N 0.705 2.249 -0.861
N 0.099 -0.555 -0.334
C -1.902 -1.026 3.590
H 1.974 1.185 0.333
C -3.401 -1.341 5.611
N -2.631 -1.157 0.067
H 5.082 0.877 -1.700
H -0.318 3.482 -2.150
H 1.061 3.121 -0.493
C 1.759 1.248 -0.738
H -3.699 -2.363 5.375
H 0.856 2.487 -2.994
H 1.016 -1.359 -2.888
N 0.302 -0.499 0.910
O -1.054 -0.903 5.753
H 3.588 -0.877 -2.608
H 2.100 -2.159 -1.055
C -2.836 -1.176 2.567
H -4.376 -1.384 -0.826
H -1.533 1.344 -1.536
H 1.627 0.237 -3.208
H 3.369 2.611 -1.088
H 0.154 -0.643 3.567
H -1.686 1.912 -3.192
C 3.726 -0.802 -1.526
C 3.069 1.621 -1.441
H -3.371 -1.211 6.688
C -2.142 -1.039 1.351
C -0.989 1.478 -2.473
C 4.174 0.608 -1.159
N -0.686 -0.798 3.036
H -1.221 -0.649 -2.719
H -4.139 -0.673 5.171
H -1.986 -0.774 -0.615
H 2.600 -1.123 0.276
C 2.431 -1.150 -0.802
H 4.417 0.634 -0.093
H 4.497 -1.526 -1.258
C -0.510 0.125 -3.011

Rotational constants (GHz): 0.438, 0.149, 0.127